Tautomers (calculated, isolated molecules, 298.15 K, machine-learned potential, ±1.9 kJ/mol)

tautomer A	tautomer B	ΔH (A to B) (kJ/mol)	ΔG (A to B) (kJ/mol)
O=C(COC(F)(F)F)c1ccco1	OC(=COC(F)(F)F)c1ccco1	32.1	30.8
O=CCNC(=O)C[N+](=O)[O-]	O=CCN=C(O)C=[N+]([O-])O	79.7	84.9
O=CCNC(=O)C[N+](=O)[O-]	O=C(C[N+](=O)[O-])NC=CO	11.9	16.0
O=CCNC(=O)C[N+](=O)[O-]	[O-][N+](O)=CC(O)=NC=CO	73.9	77.9
O=CCNC(=O)C[N+](=O)[O-]	O=[N+]([O-])C=C(O)NC=CO	52.1	54.9